Geometry, calculated (gas phase, Å, at the energy minimum)

37
C10H13F5N4O5
F -0.8503 -2.2115 -1.1677
H 3.7458 0.2465 1.3254
O 0.0750 -0.8817 -2.7184
F -0.3039 2.8702 -1.3214
C 3.0966 -0.6026 1.1148
C -1.7007 -0.0079 -1.4586
N -0.2930 -0.0444 0.5793
O 0.3528 0.2484 3.4469
H -1.0644 1.7129 3.0455
H -0.9722 1.1005 4.7089
C -0.1591 1.8776 -0.4681
C 0.3907 -1.5442 -3.8579
H 3.7085 -1.4994 1.0635
F 0.3916 -2.8607 -3.6936
H 1.3827 -1.5822 1.9719
C 2.0703 -0.7654 2.2106
O -3.6207 -1.3299 -1.2264
H 1.8608 1.3631 2.5855
C -0.7502 0.6107 -0.4927
N 0.5042 0.8165 1.1709
H -1.3068 1.2954 -3.1237
H 0.2782 2.2151 4.1033
H -2.6407 1.8226 -2.0901
C -1.1259 -1.2730 -2.1033
H 2.6169 -0.4546 0.1486
F 1.5886 -1.1507 -4.2304
C 1.2291 0.4904 2.3990
H -2.8683 0.4577 -3.2008
H 2.0992 -1.0850 4.1123
C -2.1609 0.9590 -2.5433
H -1.8224 -1.6973 -2.8222
N 0.6292 2.0027 0.5802
F -0.4740 -1.2683 -4.8371
O -3.2983 0.2223 0.2535
N -2.9774 -0.4238 -0.7228
C -0.3908 1.3928 3.8414
O 2.7598 -1.0216 3.4171

Structure: CO[C@@H]([C@@H](C)O)n1nc(F)c([C@@](C)([C@H](F)OC(F)(F)F)[N+](=O)[O-])n1

35
C11H16BClFO4P
C -1.3703 -0.5263 1.8321
C 1.6537 1.9712 -1.6539
O -2.8101 -2.3866 0.9087
H 4.4936 1.2124 -3.2900
H -3.6796 -2.6215 0.5766
H -2.6469 -0.2030 -1.3131
H -0.4816 1.2354 2.7220
F 1.0182 3.0608 -1.2004
H -3.6361 0.6226 1.3604
C 1.0711 0.7167 -1.4550
H 1.0433 -1.4660 2.9866
H -1.6622 0.3402 -2.6660
P -0.5387 0.7016 -0.5702
C 1.5994 -1.2667 2.0675
B -2.7549 -1.0707 1.2694
H -1.3256 -1.2327 -1.9105
C 3.5498 1.0802 -2.7817
C -0.2525 -0.5673 0.7725
C -1.6383 -0.2085 -1.7253
H 3.2331 3.1875 -2.4062
H -1.0729 -1.2622 2.5896
O -3.8583 -0.2951 1.1304
O 1.0162 -0.2259 1.3101
O -2.2793 1.7839 1.8436
C 2.8609 2.1803 -2.2976
H -1.7877 2.0372 1.0505
H 1.6578 -2.1869 1.4799
H -1.9663 0.6932 3.5061
C 3.0285 -0.1958 -2.6141
C 1.8142 -0.3597 -1.9616
H 3.5515 -1.0651 -2.9824
H -0.2133 -1.5733 0.3460
Cl 1.2579 -1.9948 -1.7944
H 2.6022 -0.9397 2.3276
C -1.4766 0.8245 2.5428

Structure: CO[C@@H]([C@@H](CO)B(O)O)[P@](C)c1c(F)cccc1Cl

35
C11H16BClFO4P
P -1.4875 -0.1912 -0.1257
H -2.2416 1.4620 -1.6557
H -0.9037 0.5479 -2.4016
H 2.7486 0.2811 0.3693
C -0.1286 2.1968 0.5409
H 0.4931 0.2340 1.1894
C -0.7879 -1.8701 -0.3525
H 0.6888 -5.4912 -0.5371
C 0.1038 0.7024 0.2783
H -0.2703 4.2795 2.0090
O 1.0371 0.5220 -0.7847
H 2.7992 -0.3121 -1.3059
O -2.0663 1.7378 2.2748
H -2.1881 0.9200 1.7780
H 0.9343 4.6261 -0.1108
C 2.1803 -0.2254 -0.4167
H 1.9108 -1.2261 -0.0695
Cl -0.8539 -1.9735 2.3633
C 1.2354 2.8806 0.7149
H 1.9105 2.5919 -0.0892
H 0.1714 -4.4580 1.6679
C 0.0413 -3.7793 -1.6509
O -0.9647 3.7460 2.4148
C 0.2800 -4.4929 -0.4859
C -0.5334 -2.6409 0.7939
H -0.5740 2.6216 -0.3701
H -2.5393 -0.1456 -2.3047
C -0.4781 -2.5000 -1.5579
O 1.1334 4.3062 0.7715
B -1.0987 2.5531 1.7833
H 1.6859 2.5880 1.6638
F -0.6815 -1.8536 -2.7154
C -1.8031 0.4741 -1.7986
H 0.2534 -4.1876 -2.6275
C -0.0065 -3.9235 0.7473

Structure: CO[C@@H]([C@H](CO)B(O)O)[P@@](C)c1c(F)cccc1Cl

35
C11H16BClFO4P
H -1.2102 3.2855 2.7608
C 1.1450 0.1152 -2.2008
B 1.7020 0.8604 1.1634
C 0.2188 1.3160 1.5114
H -1.8479 0.7432 1.3836
H 3.0039 -0.1447 -3.2196
C -0.0315 -0.4371 -1.6686
H 0.1659 1.1646 2.6026
H -0.7277 -0.8020 3.2686
C 2.1197 -0.6349 -2.8421
C -0.1458 -1.8194 -1.8338
H -0.9325 -2.4127 2.5501
C -0.8995 0.4453 0.9196
C -0.0368 2.8013 1.2822
Cl 1.4555 1.8134 -2.0275
C 0.7987 -2.6057 -2.4698
H -3.6168 0.4304 -0.6160
H -2.8314 -1.1416 -0.3161
C -2.8376 -0.2569 -0.9454
F -1.2254 -2.4603 -1.3615
H 1.2264 -0.9730 0.8710
H 3.5546 1.3941 1.0781
O 2.0251 -0.4274 0.8737
H 2.6920 -2.6005 -3.4726
H -2.2617 -1.2340 2.4770
H 0.7797 3.3836 1.7096
O -1.2946 3.2252 1.8080
H -3.0584 -0.5484 -1.9707
H 0.6255 -3.6682 -2.5511
O -0.6699 -0.9419 1.1886
C 1.9403 -2.0039 -2.9770
C -1.1770 -1.3594 2.4433
P -1.2662 0.6892 -0.8968
O 2.6980 1.7872 1.2609
H -0.0803 3.0174 0.2169

Structure: CO[C@@H]([C@H](CO)B(O)O)[P@](C)c1c(F)cccc1Cl